Molecules relaxed and distorted, calculated positions (nm). Atoms in the order of the SMILES, hydrogens last

**NC(=O)[C@H]1O[C@@H]1CC(=O)O**

Relaxed:
Positions:
N1 -0.0279 -0.2088 -0.2156
C2 -0.1277 -0.1733 -0.1316
O3 -0.2463 -0.1865 -0.1547
C4 -0.0811 -0.1093 -0.0042
O5 0.0597 -0.1112 0.0215
C6 -0.0024 0.0142 -0.0085
C7 -0.0083 0.1121 0.1044
C8 0.1187 0.1923 0.1149
O9 0.2029 0.2009 0.0295
O10 0.1264 0.2568 0.2328
H11 -0.0516 -0.2567 -0.3005
H12 0.0668 -0.2074 -0.1825
H13 -0.1450 -0.1284 0.0810
H14 0.0246 0.0542 -0.1054
H15 -0.0904 0.1826 0.0892
H16 -0.0267 0.0609 0.1987
H17 0.2085 0.3075 0.2310

646.4 kJ/mol higher:
Positions:
N1 -0.0354 -0.2231 -0.2261
C2 -0.1228 -0.1694 -0.1479
O3 -0.2475 -0.1998 -0.1542
C4 -0.0603 -0.1133 0.0041
O5 0.0601 -0.1131 0.0313
C6 -0.0102 0.0090 -0.0151
C7 -0.0234 0.0963 0.1120
C8 0.1295 0.1903 0.1249
O9 0.1957 0.1999 0.0328
O10 0.1313 0.2553 0.2469
H11 -0.0580 -0.2579 -0.3002
H12 0.0784 -0.2084 -0.1630
H13 -0.1568 -0.1318 0.0786
H14 0.0201 0.0479 -0.1114
H15 -0.0986 0.1768 0.0972
H16 -0.0261 0.0694 0.2025
H17 0.2139 0.3010 0.2241

**C[C@H](N)CC(F)(F)F**

140.2 kJ/mol higher:
Positions:
C1 -0.1854 0.0470 -0.0189
C2 -0.0528 -0.0271 -0.0174
N3 -0.0571 -0.1268 0.0894
C4 0.0605 0.0716 0.0093
C5 0.1978 0.0185 -0.0209
F6 0.2384 -0.1224 0.0737
F7 0.2919 0.1103 0.0039
F8 0.2103 -0.0169 -0.1497
H9 -0.1874 0.1218 -0.0981
H10 -0.2017 0.0961 0.0770
H11 -0.2676 -0.0224 -0.0358
H12 -0.0367 -0.0714 -0.1164
H13 0.0269 -0.1831 0.0905
H14 -0.1348 -0.1898 0.0743
H15 0.0484 0.1601 -0.0531
H16 0.0585 0.1020 0.1138

Relaxed:
Positions:
C1 -0.1854 0.0470 -0.0189
C2 -0.0528 -0.0271 -0.0174
N3 -0.0571 -0.1268 0.0894
C4 0.0605 0.0716 0.0093
C5 0.1978 0.0185 -0.0209
F6 0.2291 -0.0899 0.0518
F7 0.2919 0.1103 0.0039
F8 0.2103 -0.0169 -0.1497
H9 -0.1874 0.1218 -0.0981
H10 -0.2017 0.0961 0.0770
H11 -0.2676 -0.0224 -0.0358
H12 -0.0367 -0.0714 -0.1164
H13 0.0269 -0.1831 0.0905
H14 -0.1348 -0.1898 0.0743
H15 0.0484 0.1601 -0.0531
H16 0.0585 0.1020 0.1138